# Heats of reaction (computed, gas phase, 298.15 K, ±3 kJ/mol)

reaction: type | ΔH (kJ/mol) | ΔG (kJ/mol)
- C#CCOC(=O)CSC + OO = C#CCOC(=O)CS(C)=O + O: oxidation of the sulfur atom with hydrogen peroxide | -213.8 | -206.5
- C#CCOC(=O)CSC + C = C#CCOC(C)=O + CSC: exchange of groups with methane | 6.2 | -5.0
- C1Cc2nnsc2CO1 + ClCl = ClC1OCCc2nnsc21 + Cl: chlorination of a saturated carbon | -133.5 | -131.2
- C1Cc2nnsc2CO1 + ClCl = ClC1COCc2snnc21 + Cl: chlorination of a saturated carbon | -113.8 | -111.8
- C#CC1CN(C)CCO1 + ClCl = C#CC1CN(CCl)CCO1 + Cl: chlorination of a saturated carbon | -139.7 | -138.0
- C#CC1CN(C)CCO1 + C = C#C + CC1CN(C)CCO1: exchange of groups with methane | 10.0 | 10.5
- O=CC1COCCCN1 + O = OC(O)C1COCCCN1: hydration of the carbonyl group | -37.8 | 10.9
- O=CC1COCCCN1 + NO = ON=CC1COCCCN1 + O: oxime formation | -48.2 | -41.6